# Bonds broken and formed (calculated, gas phase, 298.15 K, bond dissociation enthalpies in kcal/mol, ±0.5 kcal/mol)

O=CC1=CCCS1(=O)=O + N (ammonia) -> NC=O (formamide) + O=S1(=O)C=CCC1; broken C-C in O=CC1=CCCS1(=O)=O 99.7, N-H in N (ammonia) 107.2; formed C-N in NC=O (formamide) 99.4, C-H in O=S1(=O)C=CCC1 117.0; ΔH 206.9 - 216.4 = -9.5 kcal/mol